Bond lengths and angles of O=S(=O)(c1cc2nccnc2cn1)c1nnns1 (calculated, isolated molecules, atoms numbered as in the SMILES, hydrogens last)

bond,length (Å)
O1=S2,1.426
S2=O3,1.424
S2-C4,1.771
C4:C5,1.366
C5:C6,1.413
C6:N7,1.363
N7:C8,1.309
C8:C9,1.423
C9:N10,1.309
N10:C11,1.361
C11:C12,1.420
C12:N13,1.309
S2-C14,1.775
C14:N15,1.306
N15:N16,1.356
N16:N17,1.283
N17:S18,1.670
N13:C4,1.353
S18:C14,1.688
C11:C6,1.407
C5-H19,1.080
C8-H20,1.083
C9-H21,1.082
C12-H22,1.083

angle,value (degrees)
O1-S2-O3,121.7
O1-S2-C4,110.0
O1-S2-C14,105.2
O3-S2-C4,108.3
O3-S2-C14,108.7
C4-S2-C14,101.0
S2-C4-C5,119.4
S2-C4-N13,114.0
C5-C4-N13,126.5
C4-C5-C6,116.7
C5-C6-N7,120.2
C5-C6-C11,118.2
N7-C6-C11,121.6
C6-N7-C8,115.3